# Computed conformers (gas phase, atoms numbered as in the SMILES, hydrogens last, from a machine-learned potential, ±0.004 eV)

## CC(=O)Oc1ccc(O)nc1

conformer: shape, ΔE (eV)
1: C1-C2-O4-C5 179°; C2-O4-C5-C6 -61°; C7-C8-O9-H17 180°, 0.000
2: C1-C2-O4-C5 177°; C2-O4-C5-C6 -121°; C7-C8-O9-H17 180°, 0.017
3: C1-C2-O4-C5 1°; C2-O4-C5-C6 -93°; C7-C8-O9-H17 -180°, 0.192
4: C1-C2-O4-C5 -179°; C2-O4-C5-C6 -59°; C7-C8-O9-H17 0°, 0.212
5: C1-C2-O4-C5 178°; C2-O4-C5-C6 -116°; C7-C8-O9-H17 1°, 0.235

## CC(=O)Oc1ccc(S(C)(=O)=O)cn1

1: C1-C2-O4-C5 -179°; C2-O4-C5-C6 -58°; C7-C8-S9-C10 91°, 0.000
2: C1-C2-O4-C5 -178°; C2-O4-C5-C6 -82°; C7-C8-S9-C10 92°, 0.004
3: C1-C2-O4-C5 179°; C2-O4-C5-C6 -53°; C7-C8-S9-C10 -94°, 0.014
4: C1-C2-O4-C5 33°; C2-O4-C5-C6 -150°; C7-C8-S9-C10 -93°, 0.119
5: C1-C2-O4-C5 -31°; C2-O4-C5-C6 149°; C7-C8-S9-C10 -91°, 0.136

## CC(=O)Oc1ccc(S)nc1

1: C1-C2-O4-C5 -179°; C2-O4-C5-C6 -58°; C7-C8-S9-H17 180°, 0.000
2: C1-C2-O4-C5 179°; C2-O4-C5-C6 -119°; C7-C8-S9-H17 179°, 0.017
3: C1-C2-O4-C5 -180°; C2-O4-C5-C6 -97°; C7-C8-S9-H17 0°, 0.061